# Bond dissociation enthalpies, calculated (gas phase, 298.15 K, from a machine-learned potential, ±0.5 kcal/mol)

## CC(C)CC=CC(=O)CC=O

bond: radicals formed, bond dissociation enthalpy (kcal/mol)
C-C: methyl radical ([CH3]) + C[CH]CC=CC(=O)CC=O, 89.0
C-C: isopropyl radical (C[CH]C) + [CH2]C=CC(=O)CC=O, 71.6
C-C: [CH2]C(C)C + [CH]=CC(=O)CC=O, 102.9
C-C: [CH]=CCC(C)C + O=[C]CC=O, 98.6
C-C: CC(C)CC=C[C]=O + [CH2]C=O, 75.4
C-C: [CH2]C(=O)C=CCC(C)C + formyl radical ([CH]=O), 77.3
C-H: [CH2]C(C)CC=CC(=O)CC=O + hydrogen atom ([H]), 102.0
C-H: C[C](C)CC=CC(=O)CC=O + hydrogen atom ([H]), 96.9
C-H: CC(C)[CH]C=CC(=O)CC=O + hydrogen atom ([H]), 84.1
C-H: CC(C)C[C]=CC(=O)CC=O + hydrogen atom ([H]), 107.3
C-H: CC(C)CC=[C]C(=O)CC=O + hydrogen atom ([H]), 112.2
C-H: CC(C)CC=CC(=O)[CH]C=O + hydrogen atom ([H]), 90.5
C-H: CC(C)CC=CC(=O)C[C]=O + hydrogen atom ([H]), 89.6

## CC(C)CC=CC(=O)CCN

C-C: methyl radical ([CH3]) + C[CH]CC=CC(=O)CCN, 89.0
C-C: isopropyl radical (C[CH]C) + [CH2]C=CC(=O)CCN, 71.5
C-C: [CH2]C(C)C + [CH]=CC(=O)CCN, 101.8
C-C: [CH]=CCC(C)C + NCC[C]=O, 97.4
C-C: CC(C)CC=C[C]=O + [CH2]CN, 84.8
C-C: [CH2]C(=O)C=CCC(C)C + [CH2]N, 78.4
C-N: [CH2]CC(=O)C=CCC(C)C + amino radical ([NH2]), 86.7
C-H: [CH2]C(C)CC=CC(=O)CCN + hydrogen atom ([H]), 102.2
C-H: C[C](C)CC=CC(=O)CCN + hydrogen atom ([H]), 97.1
C-H: CC(C)[CH]C=CC(=O)CCN + hydrogen atom ([H]), 84.8
C-H: CC(C)C[C]=CC(=O)CCN + hydrogen atom ([H]), 107.6
C-H: CC(C)CC=[C]C(=O)CCN + hydrogen atom ([H]), 110.0
C-H: CC(C)CC=CC(=O)[CH]CN + hydrogen atom ([H]), 93.9
C-H: CC(C)CC=CC(=O)C[CH]N + hydrogen atom ([H]), 92.5
N-H: CC(C)CC=CC(=O)CC[NH] + hydrogen atom ([H]), 100.5

## CC(C)CC=CC(=O)CCO

C-C: methyl radical ([CH3]) + C[CH]CC=CC(=O)CCO, 88.9
C-C: isopropyl radical (C[CH]C) + [CH2]C=CC(=O)CCO, 71.1
C-C: [CH2]C(C)C + [CH]=CC(=O)CCO, 102.5
C-C: [CH]=CCC(C)C + O=[C]CCO, 98.4
C-C: CC(C)CC=C[C]=O + [CH2]CO, 85.9
C-C: [CH2]C(=O)C=CCC(C)C + [CH2]O, 83.8
C-O: [CH2]CC(=O)C=CCC(C)C + hydroxyl radical ([OH]), 96.5
C-H: [CH2]C(C)CC=CC(=O)CCO + hydrogen atom ([H]), 101.9
C-H: C[C](C)CC=CC(=O)CCO + hydrogen atom ([H]), 97.2
C-H: CC(C)[CH]C=CC(=O)CCO + hydrogen atom ([H]), 85.5
C-H: CC(C)C[C]=CC(=O)CCO + hydrogen atom ([H]), 107.9
C-H: CC(C)CC=[C]C(=O)CCO + hydrogen atom ([H]), 109.5
C-H: CC(C)CC=CC(=O)[CH]CO + hydrogen atom ([H]), 93.4
C-H: CC(C)CC=CC(=O)C[CH]O + hydrogen atom ([H]), 94.9
O-H: CC(C)CC=CC(=O)CC[O] + hydrogen atom ([H]), 107.9

## CC(C)CC=CC(=O)CF

C-C: methyl radical ([CH3]) + C[CH]CC=CC(=O)CF, 88.9
C-C: isopropyl radical (C[CH]C) + [CH2]C=CC(=O)CF, 70.3
C-C: [CH2]C(C)C + [CH]=CC(=O)CF, 103.4
C-C: [CH]=CCC(C)C + O=[C]CF, 98.3
C-C: CC(C)CC=C[C]=O + [CH2]F, 82.3
C-F: [CH2]C(=O)C=CCC(C)C + fluorine atom ([F]), 104.4
C-H: [CH2]C(C)CC=CC(=O)CF + hydrogen atom ([H]), 101.9
C-H: C[C](C)CC=CC(=O)CF + hydrogen atom ([H]), 97.1
C-H: CC(C)[CH]C=CC(=O)CF + hydrogen atom ([H]), 81.9
C-H: CC(C)C[C]=CC(=O)CF + hydrogen atom ([H]), 107.8
C-H: CC(C)CC=[C]C(=O)CF + hydrogen atom ([H]), 109.0
C-H: CC(C)CC=CC(=O)[CH]F + hydrogen atom ([H]), 90.5

## CC(C)CC=CC(=O)CN

C-C: methyl radical ([CH3]) + C[CH]CC=CC(=O)CN, 89.1
C-C: isopropyl radical (C[CH]C) + [CH2]C=CC(=O)CN, 71.0
C-C: [CH2]C(C)C + [CH]=CC(=O)CN, 101.7
C-C: [CH]=CCC(C)C + NC[C]=O, 96.7
C-C: CC(C)CC=C[C]=O + [CH2]N, 76.5
C-N: [CH2]C(=O)C=CCC(C)C + amino radical ([NH2]), 80.9
C-H: [CH2]C(C)CC=CC(=O)CN + hydrogen atom ([H]), 101.9
C-H: C[C](C)CC=CC(=O)CN + hydrogen atom ([H]), 97.2
C-H: CC(C)[CH]C=CC(=O)CN + hydrogen atom ([H]), 82.9
C-H: CC(C)C[C]=CC(=O)CN + hydrogen atom ([H]), 107.5
C-H: CC(C)CC=[C]C(=O)CN + hydrogen atom ([H]), 109.2
C-H: CC(C)CC=CC(=O)[CH]N + hydrogen atom ([H]), 75.1
N-H: CC(C)CC=CC(=O)C[NH] + hydrogen atom ([H]), 100.2

## CC(C)CC=CC(=O)CN(C)C

C-C: methyl radical ([CH3]) + C[CH]CC=CC(=O)CN(C)C, 89.2
C-C: isopropyl radical (C[CH]C) + [CH2]C=CC(=O)CN(C)C, 70.6
C-C: [CH2]C(C)C + [CH]=CC(=O)CN(C)C, 102.2
C-C: [CH]=CCC(C)C + CN(C)C[C]=O, 95.7
C-C: CC(C)CC=C[C]=O + [CH2]N(C)C, 74.2
C-N: [CH2]C(=O)C=CCC(C)C + C[N]C, 73.4
C-N: C[N]CC(=O)C=CCC(C)C + methyl radical ([CH3]), 79.3
C-H: [CH2]C(C)CC=CC(=O)CN(C)C + hydrogen atom ([H]), 101.9
C-H: C[C](C)CC=CC(=O)CN(C)C + hydrogen atom ([H]), 97.2
C-H: CC(C)[CH]C=CC(=O)CN(C)C + hydrogen atom ([H]), 81.8
C-H: CC(C)C[C]=CC(=O)CN(C)C + hydrogen atom ([H]), 107.5
C-H: CC(C)CC=[C]C(=O)CN(C)C + hydrogen atom ([H]), 108.8
C-H: CC(C)CC=CC(=O)[CH]N(C)C + hydrogen atom ([H]), 76.6
C-H: [CH2]N(C)CC(=O)C=CCC(C)C + hydrogen atom ([H]), 93.5

## CC(C)CC=CC(=O)CO

C-C: methyl radical ([CH3]) + C[CH]CC=CC(=O)CO, 89.0
C-C: isopropyl radical (C[CH]C) + [CH2]C=CC(=O)CO, 71.1
C-C: [CH2]C(C)C + [CH]=CC(=O)CO, 102.5
C-C: [CH]=CCC(C)C + O=[C]CO, 100.2
C-C: CC(C)CC=C[C]=O + [CH2]O, 82.2
C-O: [CH2]C(=O)C=CCC(C)C + hydroxyl radical ([OH]), 90.8
C-H: [CH2]C(C)CC=CC(=O)CO + hydrogen atom ([H]), 101.9
C-H: C[C](C)CC=CC(=O)CO + hydrogen atom ([H]), 97.4
C-H: CC(C)[CH]C=CC(=O)CO + hydrogen atom ([H]), 83.4
C-H: CC(C)C[C]=CC(=O)CO + hydrogen atom ([H]), 107.9
C-H: CC(C)CC=[C]C(=O)CO + hydrogen atom ([H]), 109.7
C-H: CC(C)CC=CC(=O)[CH]O + hydrogen atom ([H]), 80.0
O-H: CC(C)CC=CC(=O)C[O] + hydrogen atom ([H]), 108.3

## CC(C)CC=CC(=O)CS

C-C: methyl radical ([CH3]) + C[CH]CC=CC(=O)CS, 88.9
C-C: isopropyl radical (C[CH]C) + [CH2]C=CC(=O)CS, 71.0
C-C: [CH2]C(C)C + [CH]=CC(=O)CS, 102.1
C-C: [CH]=CCC(C)C + O=[C]CS, 97.3
C-C: CC(C)CC=C[C]=O + [CH2]S, 76.2
C-S: [CH2]C(=O)C=CCC(C)C + sulfanyl radical ([SH]), 68.5
C-H: [CH2]C(C)CC=CC(=O)CS + hydrogen atom ([H]), 101.8
C-H: C[C](C)CC=CC(=O)CS + hydrogen atom ([H]), 97.4
C-H: CC(C)[CH]C=CC(=O)CS + hydrogen atom ([H]), 82.4
C-H: CC(C)C[C]=CC(=O)CS + hydrogen atom ([H]), 107.5
C-H: CC(C)CC=[C]C(=O)CS + hydrogen atom ([H]), 109.3
C-H: CC(C)CC=CC(=O)[CH]S + hydrogen atom ([H]), 82.6
S-H: CC(C)CC=CC(=O)C[S] + hydrogen atom ([H]), 87.4